Reaction thermochemistry (calculated, isolated molecules, 298.15 K, from a machine-learned potential, ±0.04 eV)

| reaction | ΔH (eV) | Gibbs energy of reaction (eV) |
| --- | --- | --- |
| O=C(O)NNc1nc2c(nc1NO)CC2 + ClCl ⇌ O=C(O)NNc1nc2c(nc1NO)C(Cl)C2 + Cl | -1.162 | -1.148 |
| O=C(O)NNc1nc2c(nc1NO)CC2 + ClCl ⇌ O=C(O)NNc1nc2c(nc1NO)CC2Cl + Cl | -1.207 | -1.181 |